# Computed conformers of OCC/C=C\c1cccc(O)c1 (gas phase, atoms numbered as in the SMILES, hydrogens last, from a machine-learned potential, ±0.1 kcal/mol)

conformer	shape	relative energy (kcal/mol)
1	H13-O1-C2-C3 60°; O1-C2-C3-C4 -62°; C2-C3-C4-C5 110°; C4-C5-C6-C7 141°; C9-C10-O11-H23 179°	0.00
2	H13-O1-C2-C3 48°; O1-C2-C3-C4 -66°; C2-C3-C4-C5 114°; C4-C5-C6-C7 -137°; C9-C10-O11-H23 0°	1.64
3	H13-O1-C2-C3 -48°; O1-C2-C3-C4 66°; C2-C3-C4-C5 -116°; C4-C5-C6-C7 137°; C9-C10-O11-H23 -179°	1.73
4	H13-O1-C2-C3 -61°; O1-C2-C3-C4 -175°; C2-C3-C4-C5 105°; C4-C5-C6-C7 145°; C9-C10-O11-H23 -178°	2.12
5	H13-O1-C2-C3 176°; O1-C2-C3-C4 -67°; C2-C3-C4-C5 118°; C4-C5-C6-C7 -44°; C9-C10-O11-H23 0°	2.13